Calculated geometry of CC(=O)Nc1ncnc2[nH]c(O[C@@H]3C[C@H]3S)nc12, C10H11N5O2S (isolated molecules, Å, at the energy minimum)

29
CC(=O)Nc1ncnc2[nH]c(O[C@@H]3C[C@H]3S)nc12
H 3.321 0.217 0.920
C -3.067 -0.024 -1.787
N 0.038 0.135 0.752
H -3.924 -0.041 -2.445
N -1.859 1.220 1.294
N 0.232 -1.406 -1.807
C 2.016 1.866 3.889
N -3.207 0.672 -0.659
H -0.771 -1.450 -4.418
H 1.533 2.784 4.186
H 0.990 -1.342 -1.142
H 2.011 2.530 1.781
H 2.705 1.439 4.601
O -0.099 1.338 2.780
C 0.554 -2.189 -2.913
C -2.102 0.631 0.075
C -0.922 -0.033 -0.239
H -2.489 1.780 1.840
H -1.370 -2.850 -3.573
N -1.999 -0.711 -2.217
H -0.024 -3.043 -4.736
C 1.227 0.929 3.052
H 1.343 -0.139 3.155
C -0.470 -2.400 -3.985
C -0.910 -0.727 -1.449
C 2.324 1.713 2.414
C -0.575 0.881 1.626
O 1.666 -2.671 -2.956
S 3.830 0.889 1.961

Rotational constants (GHz): 0.539, 0.236, 0.168